## Calculated electron affinities of radicals (isolated molecules, 298.15 K, from a machine-learned potential, ±0.7 kcal/mol)

radical	anion	electron affinity (kcal/mol)
CCc1nc(C([O])=O)ccc1C=C(C(=O)C(N)=O)c1cocn1	CCc1nc(C(=O)[O-])ccc1C=C(C(=O)C(N)=O)c1cocn1	90.1
CCc1nc(C(=O)O)ccc1C=C(C(=O)C([NH])=O)c1cocn1	CCc1nc(C(=O)O)ccc1C=C(C(=O)C([NH-])=O)c1cocn1	89.5
[CH2]C(=O)c1cc(C)cc(-c2ccccc2)c1	[CH2-]C(=O)c1cc(C)cc(-c2ccccc2)c1	49.0
[CH2]S(=O)N1C=CCC1	[CH2-]S(=O)N1C=CCC1	44.5